Reaction enthalpies from bond strengths, calculated (gas phase, 298.15 K, bond dissociation enthalpies in kJ/mol, ±1.8 kJ/mol)

CC(=N)C(C)(C)C + [H][H] → C + CC(C)(C)C=N: ΔH -38.4 kJ/mol
  broken: C-C in CC(=N)C(C)(C)C 364.7, H-H in [H][H] 435.4
  formed: C-H in C 438.0, C-H in CC(C)(C)C=N 400.5